Distorted molecules: calculated positions (Å) and forces (kcal/mol/Å, ±0.2); atoms in the order of the SMILES, hydrogens last

C=C[C@@H](N/C=C/OC)C1CC1

Energy above the relaxed shape: 13.6 kcal/mol

{"atoms": ["C", "C", "C", "N", "C", "C", "O", "C", "C", "C", "C", "H", "H", "H", "H", "H", "H", "H", "H", "H", "H", "H", "H", "H", "H", "H"],
 "positions": [[-0.013, -1.966, 1.909], [0.341, -1.711, 0.608], [-0.451, -0.712, -0.233], [0.545, 0.085, -0.986], [1.245, 1.075, -0.421], [1.313, 1.301, 0.95], [2.034, 2.275, 1.558], [2.772, 3.118, 0.761], [-1.339, -1.371, -1.15], [-2.526, -0.552, -1.717], [-2.75, -1.659, -0.722], [0.487, -2.743, 2.48], [-0.702, -1.359, 2.465], [1.017, -2.334, 0.084], [-1.024, -0.022, 0.447], [0.163, 0.379, -1.836], [1.835, 1.711, -1.016], [0.791, 0.711, 1.701], [3.275, 3.864, 1.449], [3.548, 2.58, 0.168], [2.104, 3.702, 0.116], [-0.888, -2.069, -1.844], [-2.852, -0.773, -2.736], [-2.627, 0.458, -1.39], [-3.237, -2.586, -1.089], [-3.049, -1.376, 0.296]],
 "forces": [[31.3, -1.3, -37.2], [-58.2, 5.0, 53.0], [59.7, 37.9, 43.3], [-29.8, -52.1, -13.4], [21.5, 36.8, 114.8], [-13.6, -14.8, -42.9], [0.3, -8.6, 20.8], [25.1, 33.3, 2.1], [-50.2, -9.2, -38.8], [9.0, -29.3, -7.0], [-12.1, -11.6, 5.8], [-1.5, 1.8, -4.1], [-7.5, 5.5, -2.2], [16.7, -9.7, -8.8], [6.9, -13.1, -8.4], [-15.0, 5.9, -34.6], [9.8, 9.7, -24.0], [3.1, 2.1, -9.3], [-10.4, -22.6, -17.9], [-12.0, 7.7, 6.2], [4.6, -3.1, -6.3], [0.4, -0.7, 1.7], [6.1, 6.0, 8.0], [-1.0, 10.3, 3.6], [11.0, 18.1, 7.1], [5.9, -4.1, -11.4]]}

CC#CCOS(=O)(=O)O

Energy above the relaxed shape: 6.0 kcal/mol

{"atoms": ["C", "C", "C", "C", "O", "S", "O", "O", "O", "H", "H", "H", "H", "H", "H"],
 "positions": [[0.645, 2.144, -1.733], [-0.115, 1.151, -1.008], [-0.776, 0.286, -0.437], [-1.548, -0.76, 0.29], [-0.748, -1.903, 0.566], [0.447, -1.727, 1.645], [0.059, -0.657, 2.5], [0.867, -2.955, 2.096], [1.6, -1.187, 0.697], [-0.025, 2.761, -2.391], [1.114, 2.863, -1.03], [1.417, 1.73, -2.342], [-1.937, -0.302, 1.231], [-2.308, -1.123, -0.342], [1.337, -0.307, 0.292]],
 "forces": [[-14.6, 44.7, 3.1], [-28.1, -41.7, 21.9], [19.0, 23.8, -14.8], [25.1, 40.3, 19.4], [18.4, -19.5, 21.8], [-17.9, 87.9, -45.0], [-0.5, -10.0, 3.7], [8.0, -52.8, 13.5], [-9.2, 16.7, -6.4], [12.6, -15.8, 13.0], [-5.0, -10.0, -8.0], [10.4, -10.4, -9.1], [3.6, -13.9, -17.2], [-24.0, -9.3, -12.1], [2.2, -30.1, 16.2]]}

O[C@H](CC1CCC1)[C@@H](O)[SiH3]

Energy above the relaxed shape: 22.5 kcal/mol

{"atoms": ["O", "C", "C", "C", "C", "C", "C", "C", "O", "Si", "H", "H", "H", "H", "H", "H", "H", "H", "H", "H", "H", "H", "H", "H", "H", "H"],
 "positions": [[0.595, 0.307, -1.944], [0.02, -0.618, -0.977], [0.262, -0.031, 0.369], [-0.472, 1.363, 0.606], [-1.945, 1.331, 0.695], [-1.843, 2.455, 1.708], [-0.337, 1.974, 2.016], [0.565, -2.056, -1.159], [0.152, -2.371, -2.503], [2.346, -2.236, -0.964], [0.525, -0.084, -2.794], [-1.024, -0.638, -1.133], [-0.153, -0.713, 1.093], [1.37, 0.157, 0.553], [-0.038, 2.014, -0.207], [-2.391, 0.447, 1.138], [-2.494, 1.661, -0.212], [-1.817, 3.535, 1.327], [-2.507, 2.397, 2.629], [-0.353, 1.192, 2.733], [0.428, 2.717, 2.135], [-0.07, -2.627, -0.409], [0.521, -3.274, -2.708], [2.754, -2.183, 0.528], [3.204, -1.227, -1.684], [2.652, -3.602, -1.325]],
 "forces": [[-1.2, -3.5, 38.7], [40.0, 16.9, -20.6], [17.9, 43.8, 19.5], [81.9, -48.2, -34.7], [-42.8, 39.3, -30.2], [8.2, 36.3, 64.9], [-40.2, 14.4, -46.6], [-71.0, 27.2, 9.9], [19.2, -44.3, -7.1], [55.1, 11.1, 40.8], [-4.4, -14.4, -25.3], [-32.3, -6.2, -8.8], [3.6, -8.9, 13.6], [-29.4, -11.8, -3.5], [-20.5, -5.9, 21.2], [3.7, -4.9, -2.0], [3.6, -16.9, 9.4], [-6.2, -39.6, 5.0], [12.6, 6.3, -28.6], [5.5, -10.9, 20.1], [6.7, 4.6, 9.4], [22.0, 3.6, -16.6], [-16.2, 33.8, 3.3], [-8.8, 2.2, -22.5], [-11.6, -11.3, 2.1], [4.7, -12.8, -11.4]]}

C=C(C)COC(=O)COc1ccccc1

Energy above the relaxed shape: 186.2 kcal/mol

{"atoms": ["C", "C", "C", "C", "O", "C", "O", "C", "O", "C", "C", "C", "C", "C", "C", "H", "H", "H", "H", "H", "H", "H", "H", "H", "H", "H", "H", "H", "H"],
 "positions": [[-3.364, -1.731, 0.936], [-2.139, -1.379, 0.838], [-1.566, 0.073, 1.494], [-1.13, -2.197, 0.296], [-0.43, -1.556, -0.907], [0.774, -1.812, -1.217], [1.245, -2.988, -0.933], [1.585, -1.001, -2.402], [0.974, 0.502, -2.25], [1.182, 1.227, -1.103], [0.521, 2.44, -1.125], [0.574, 3.112, 0.016], [1.436, 2.704, 1.113], [1.942, 1.575, 1.078], [1.896, 0.722, 0.091], [-4.091, -1.149, 1.379], [-3.718, -2.525, 0.414], [-0.724, -0.189, 2.232], [-1.144, 0.476, 0.866], [-2.27, 0.54, 1.993], [-0.357, -2.463, 0.819], [-1.526, -2.996, -0.362], [2.575, -1.023, -2.047], [1.327, -1.257, -3.194], [-0.136, 2.634, -1.931], [0.045, 4.138, -0.017], [1.63, 3.344, 1.821], [2.691, 1.184, 1.931], [2.347, -0.317, 0.047]],
 "forces": [[-28.3, 8.8, 0.4], [70.4, 127.6, 58.5], [-75.4, -300.6, 211.2], [-40.8, -24.4, -163.9], [-39.1, 87.2, 12.3], [67.1, -147.1, -39.5], [-8.6, 97.6, -10.0], [-11.9, 157.2, 386.1], [37.1, -56.5, -18.6], [31.1, -82.5, 14.3], [0.7, -45.0, -6.5], [4.6, 94.6, 55.5], [-139.2, 139.6, -99.2], [163.5, -165.9, 129.2], [-39.5, -69.2, -165.8], [-28.5, 28.7, 24.6], [-19.7, -60.6, -27.5], [-30.1, 2.0, -17.8], [162.6, 182.3, -268.7], [-79.4, 54.7, 46.2], [89.6, -41.2, 82.4], [-4.4, -9.8, 35.6], [29.2, 1.2, -7.8], [-86.8, -92.8, -292.8], [-6.1, 11.0, -16.2], [21.9, -39.3, 15.9], [14.8, 76.3, 88.1], [-42.9, 28.4, -33.0], [-11.7, 37.7, 7.2]]}

CN(C)/C=C\OCOc1ccccc1

Energy above the relaxed shape: 190.5 kcal/mol

{"atoms": ["C", "N", "C", "C", "C", "O", "C", "O", "C", "C", "C", "C", "C", "C", "H", "H", "H", "H", "H", "H", "H", "H", "H", "H", "H", "H", "H", "H", "H"],
 "positions": [[2.034, 2.316, 0.961], [2.528, 2.204, -0.49], [3.452, 3.204, -1.012], [1.657, 1.759, -1.305], [0.43, 0.925, -1.047], [-0.142, 0.812, 0.166], [-1.382, 0.681, 0.092], [-1.922, -0.371, -0.669], [-1.989, -1.703, 0.004], [-2.74, -2.625, -0.688], [-2.662, -3.954, -0.284], [-1.959, -4.193, 0.806], [-1.166, -3.152, 1.492], [-1.138, -1.911, 1.052], [1.257, 3.245, 1.067], [2.9, 2.825, 1.521], [1.507, 1.619, 1.427], [4.17, 3.414, -0.323], [3.582, 3.015, -1.767], [3.084, 4.191, -0.899], [2.077, 1.752, -2.354], [-0.193, 0.731, -2.093], [-1.604, 0.763, 1.133], [-1.946, 1.692, -0.229], [-3.237, -2.397, -1.653], [-3.522, -4.574, -0.69], [-2.058, -5.118, 1.269], [-0.762, -3.549, 2.394], [-0.542, -1.366, 1.6]],
 "forces": [[66.3, 191.0, -50.3], [36.1, 27.3, 138.7], [-157.9, 127.6, 555.3], [-139.2, -114.6, -86.9], [92.4, 72.8, -136.1], [158.1, -4.3, -16.8], [-192.2, 57.8, 17.7], [-9.6, -39.4, 33.4], [9.3, 103.5, -81.2], [10.9, 10.7, -28.0], [-86.7, 16.9, -43.9], [53.9, 27.3, 66.3], [-50.3, -137.7, -9.7], [-54.1, -49.6, -34.5], [31.4, -40.2, -18.4], [-24.5, -36.6, -9.5], [-28.2, -87.9, 29.7], [74.3, -22.0, 31.5], [123.6, -136.5, -558.9], [-40.1, 29.9, -17.8], [-29.8, -3.6, 20.5], [34.7, 5.7, 77.0], [-35.9, -29.7, 25.3], [25.4, -45.9, -11.5], [6.1, 8.5, 24.5], [41.8, 1.0, 10.0], [5.5, -34.8, 18.7], [18.9, 9.4, 11.4], [60.2, 93.5, 43.4]]}

CN(C)[C@@H]1C[C@@H]1[C@H]1CO1

Energy above the relaxed shape: 215.3 kcal/mol

{"atoms": ["C", "N", "C", "C", "C", "C", "C", "C", "O", "H", "H", "H", "H", "H", "H", "H", "H", "H", "H", "H", "H", "H"],
 "positions": [[2.646, 0.026, -0.169], [1.133, -0.196, 0.06], [1.046, -1.786, -0.203], [0.383, 0.408, -0.945], [-0.117, 1.684, -0.703], [-1.106, 0.688, -0.53], [-1.48, 0.117, 1.065], [-2.956, 0.34, 1.469], [-2.223, -1.101, 0.931], [2.929, -0.362, -1.331], [3.214, -0.543, 0.506], [2.666, 0.854, -0.088], [1.717, -2.302, 0.694], [1.323, -2.151, -1.014], [-0.011, -2.047, 0.277], [0.387, 0.065, -1.968], [-0.306, 2.483, -1.412], [0.291, 2.078, 0.22], [-1.725, 0.628, -1.257], [-0.782, 0.295, 1.597], [-3.186, 0.4, 2.303], [-3.82, 0.584, 0.477]],
 "forces": [[-73.4, -416.8, -124.2], [77.5, -111.6, -19.4], [-84.4, 81.0, 311.6], [-38.3, -53.3, -37.0], [15.4, 133.2, 34.1], [75.4, -55.5, 181.0], [-268.4, -7.0, -274.4], [101.5, -56.3, -439.0], [-6.2, 59.3, 56.3], [-12.5, 27.7, 68.6], [12.7, -12.0, 20.9], [43.8, 433.7, 36.1], [-28.5, 33.0, -54.6], [47.4, -62.0, -178.1], [43.7, 4.4, -46.7], [15.6, -6.3, -5.8], [9.3, -6.4, -7.0], [-0.8, 8.8, 2.3], [-106.3, -22.1, -96.9], [202.7, 31.3, 168.5], [-94.8, 8.5, 320.2], [68.6, -11.7, 83.4]]}

FC(F)CP

Energy above the relaxed shape: 41.8 kcal/mol

{"atoms": ["F", "C", "F", "C", "P", "H", "H", "H", "H", "H"],
 "positions": [[0.832, -1.595, -0.016], [-0.373, -0.968, 0.008], [-1.221, -1.729, -0.741], [0.036, 0.282, -0.561], [0.786, 1.608, 0.356], [-0.737, -0.978, 1.035], [-1.267, 0.83, -0.662], [0.132, 0.317, -1.596], [0.227, 1.358, 1.63], [1.885, 0.75, 0.571]],
 "forces": [[19.3, -46.4, 14.3], [24.2, -39.6, 8.9], [3.0, 12.5, 0.6], [-178.3, 96.2, -5.6], [28.6, -0.4, 7.3], [-2.1, 5.8, -2.8], [71.4, -25.3, 6.1], [23.7, -11.3, -38.3], [-2.5, -3.2, -2.1], [12.9, 11.6, 11.6]]}

FC(F)C[C@@H](F)Br

Energy above the relaxed shape: 15.9 kcal/mol

{"atoms": ["F", "C", "F", "C", "C", "F", "Br", "H", "H", "H", "H"],
 "positions": [[-0.206, -1.692, 1.742], [-0.497, -1.07, 0.574], [-0.266, -1.844, -0.311], [0.388, 0.144, 0.425], [0.113, 0.858, -0.873], [-1.185, 1.287, -0.891], [1.275, 2.394, -1.064], [-1.562, -0.852, 0.557], [1.425, -0.184, 0.454], [0.207, 0.822, 1.257], [0.279, 0.242, -1.75]],
 "forces": [[2.1, -1.0, 24.6], [-41.5, 126.1, 123.5], [44.2, -150.7, -170.2], [-1.5, 13.7, 11.0], [0.1, -0.3, 2.3], [-0.2, 0.1, -0.6], [0.1, -0.1, -0.4], [-5.7, 10.6, 11.6], [0.3, -0.6, -0.1], [2.0, 1.9, -0.8], [0.2, 0.3, -0.9]]}